# Dissociation curves, calculated (gas phase, molecules kept rigid in the shapes that they have in contact, zero with the same shapes far apart, ±0.004 eV)

## C/C=C/OC and methanol (CO), C···H

| distance (Å) | energy (eV) |
| --- | --- |
| 1.99 | -0.096 |
| 2.19 | -0.188 |
| 2.39 | -0.209 |
| 2.59 | -0.197 |
| 2.79 | -0.172 |
| 3.09 | -0.132 |
| 3.39 | -0.097 |
| 3.89 | -0.058 |
| 4.39 | -0.036 |
| 5.39 | -0.016 |
| 6.39 | -0.009 |
| 8.39 | -0.003 |

## N/C=C/B(O)O and methane (C), H···C

| distance (Å) | energy (eV) |
| --- | --- |
| 2.23 | -0.016 |
| 2.43 | -0.053 |
| 2.63 | -0.061 |
| 2.83 | -0.057 |
| 3.03 | -0.048 |
| 3.33 | -0.035 |
| 3.63 | -0.024 |
| 4.13 | -0.012 |
| 4.63 | -0.007 |
| 5.63 | -0.002 |
| 6.63 | -0.001 |
| 8.63 | 0.000 |

## OCC#CBr and N-methylacetamide (CNC(C)=O), H···O

| distance (Å) | energy (eV) |
| --- | --- |
| 1.37 | -0.241 |
| 1.57 | -0.523 |
| 1.77 | -0.583 |
| 1.97 | -0.550 |
| 2.17 | -0.484 |
| 2.47 | -0.376 |
| 2.77 | -0.285 |
| 3.27 | -0.177 |
| 3.77 | -0.112 |
| 4.77 | -0.049 |
| 5.77 | -0.024 |
| 7.77 | -0.008 |

## N[C@@H]1N[C@@H]1CO and acetylene (C#C), N···C

| distance (Å) | energy (eV) |
| --- | --- |
| 2.89 | -0.099 |
| 3.09 | -0.179 |
| 3.29 | -0.198 |
| 3.49 | -0.187 |
| 3.69 | -0.164 |
| 3.99 | -0.126 |
| 4.29 | -0.092 |
| 4.79 | -0.053 |
| 5.29 | -0.030 |
| 6.29 | -0.011 |
| 7.29 | -0.004 |
| 9.29 | -0.001 |

## CCC(Br)CC and pyridine (c1ccncc1), Br···C

| distance (Å) | energy (eV) |
| --- | --- |
| 3.88 | -0.101 |
| 4.08 | -0.181 |
| 4.28 | -0.199 |
| 4.48 | -0.189 |
| 4.68 | -0.167 |
| 4.98 | -0.131 |
| 5.28 | -0.099 |
| 5.78 | -0.062 |
| 6.28 | -0.040 |
| 7.28 | -0.019 |
| 8.28 | -0.011 |
| 10.28 | -0.004 |

## O=C(Cl)CF and chlorobenzene (Clc1ccccc1), Cl···C

| distance (Å) | energy (eV) |
| --- | --- |
| 3.31 | -0.114 |
| 3.51 | -0.206 |
| 3.71 | -0.227 |
| 3.91 | -0.215 |
| 4.11 | -0.190 |
| 4.41 | -0.148 |
| 4.71 | -0.112 |
| 5.21 | -0.070 |
| 5.71 | -0.043 |
| 6.71 | -0.019 |
| 7.71 | -0.009 |
| 9.71 | -0.003 |